Conformers (calculated, isolated molecules, atoms numbered as in the SMILES, hydrogens last, ±0.4 kJ/mol)

**CC[C@H]1CCCC[C@@H]1CN**

| conformer | shape | energy above the lowest (kJ/mol) |
| --- | --- | --- |
| 1 | C1-C2-C3-C4 -67°; C7-C8-C9-N10 -69°; C8-C9-N10-H28 68°; C2 on C3 equatorial; C9 on C8 equatorial | 0.00 |
| 2 | C1-C2-C3-C4 57°; C7-C8-C9-N10 -69°; C8-C9-N10-H28 -61°; C2 on C3 equatorial; C9 on C8 equatorial | 0.24 |
| 3 | C1-C2-C3-C4 -67°; C7-C8-C9-N10 -67°; C8-C9-N10-H28 -60°; C2 on C3 equatorial; C9 on C8 equatorial | 0.43 |
| 4 | C1-C2-C3-C4 55°; C7-C8-C9-N10 57°; C8-C9-N10-H28 -73°; C2 on C3 equatorial; C9 on C8 equatorial | 1.01 |
| 5 | C1-C2-C3-C4 55°; C7-C8-C9-N10 56°; C8-C9-N10-H28 57°; C2 on C3 equatorial; C9 on C8 equatorial | 2.07 |

**CC[C@H]1CCCC[C@H]1CO**

| conformer | shape | energy above the lowest (kJ/mol) |
| --- | --- | --- |
| 1 | C1-C2-C3-C4 57°; C7-C8-C9-O10 178°; C8-C9-O10-H28 60°; C2 on C3 axial; C9 on C8 equatorial | 0.00 |
| 2 | C1-C2-C3-C4 177°; C7-C8-C9-O10 -58°; C8-C9-O10-H28 -179°; C2 on C3 equatorial; C9 on C8 axial | 0.30 |
| 3 | C1-C2-C3-C4 56°; C7-C8-C9-O10 -64°; C8-C9-O10-H28 -61°; C2 on C3 axial; C9 on C8 equatorial | 1.28 |
| 4 | C1-C2-C3-C4 69°; C7-C8-C9-O10 -56°; C8-C9-O10-H28 -176°; C2 on C3 equatorial; C9 on C8 axial | 1.68 |
| 5 | C1-C2-C3-C4 143°; C7-C8-C9-O10 -172°; C8-C9-O10-H28 -64°; C2 on C3 axial; C9 on C8 equatorial | 4.34 |

**CC[C@H]1CCCC[C@@H]1CO**

| conformer | shape | energy above the lowest (kJ/mol) |
| --- | --- | --- |
| 1 | C1-C2-C3-C4 57°; C7-C8-C9-O10 -69°; C8-C9-O10-H28 177°; C2 on C3 equatorial; C9 on C8 equatorial | 0.00 |
| 2 | C1-C2-C3-C4 -70°; C7-C8-C9-O10 59°; C8-C9-O10-H28 -67°; C2 on C3 equatorial; C9 on C8 equatorial | 1.05 |
| 3 | C1-C2-C3-C4 -63°; C7-C8-C9-O10 155°; C8-C9-O10-H28 -179°; C2 on C3 equatorial; C9 on C8 equatorial | 4.44 |
| 4 | C1-C2-C3-C4 59°; C7-C8-C9-O10 151°; C8-C9-O10-H28 -177°; C2 on C3 equatorial; C9 on C8 equatorial | 5.40 |
| 5 | C1-C2-C3-C4 62°; C7-C8-C9-O10 61°; C8-C9-O10-H28 -179°; C2 on C3 axial; C9 on C8 axial | 7.97 |

**CC[C@H]1CCCC[C@H]1Cc1ccccc1**

| conformer | shape | energy above the lowest (kJ/mol) |
| --- | --- | --- |
| 1 | C1-C2-C3-C4 179°; C7-C8-C9-C10 -61°; C8-C9-C10-C11 -71°; C2 on C3 equatorial; C9 on C8 axial | 0.00 |
| 2 | C1-C2-C3-C4 71°; C7-C8-C9-C10 -59°; C8-C9-C10-C11 -71°; C2 on C3 equatorial; C9 on C8 axial | 1.86 |
| 3 | C1-C2-C3-C4 59°; C7-C8-C9-C10 -68°; C8-C9-C10-C11 -74°; C2 on C3 axial; C9 on C8 equatorial | 2.67 |
| 4 | C1-C2-C3-C4 172°; C7-C8-C9-C10 -144°; C8-C9-C10-C11 -120°; C2 on C3 equatorial; C9 on C8 axial | 6.20 |